# Calculated conformers (isolated molecules, atoms numbered as in the SMILES, hydrogens last, machine-learned potential, ±0.1 kcal/mol)

## C[C@H]1CCC[C@H](CCC(=O)[C@@H]2C[C@@H](B(O)O)SO2)O1

| conformer | shape | relative energy (kcal/mol) |
| --- | --- | --- |
| 1 | C5-C6-C7-C8 175°; C6-C7-C8-C9 -91°; C7-C8-C9-O10 -109°; C8-C9-C11-C12 161°; C12-C13-B14-O15 14°; C1 on C2 axial; C7 on C6 equatorial | 0.00 |
| 2 | C5-C6-C7-C8 178°; C6-C7-C8-C9 -175°; C7-C8-C9-O10 -98°; C8-C9-C11-C12 110°; C12-C13-B14-O15 10°; C1 on C2 axial; C7 on C6 equatorial | 1.58 |
| 3 | C5-C6-C7-C8 -62°; C6-C7-C8-C9 -173°; C7-C8-C9-O10 5°; C8-C9-C11-C12 102°; C12-C13-B14-O15 11°; C1 on C2 axial; C7 on C6 equatorial | 1.64 |
| 4 | C5-C6-C7-C8 60°; C6-C7-C8-C9 -82°; C7-C8-C9-O10 -51°; C8-C9-C11-C12 107°; C12-C13-B14-O15 -171° | 3.57 |
| 5 | C5-C6-C7-C8 176°; C6-C7-C8-C9 -178°; C7-C8-C9-O10 129°; C8-C9-C11-C12 -59°; C12-C13-B14-O15 -169°; C1 on C2 axial; C7 on C6 equatorial | 4.00 |

## C[C@H]1CCC[C@H](CCCc2cccc3c2nnc2ccnnc23)C1

| conformer | shape | relative energy (kcal/mol) |
| --- | --- | --- |
| 1 | C5-C6-C7-C8 174°; C6-C7-C8-C9 -175°; C7-C8-C9-C10 -62°; C8-C9-C10-C11 -79°; C1 on C2 equatorial; C7 on C6 axial | 0.00 |
| 2 | C5-C6-C7-C8 70°; C6-C7-C8-C9 69°; C7-C8-C9-C10 66°; C8-C9-C10-C11 79°; C1 on C2 equatorial; C7 on C6 axial | 0.23 |
| 3 | C5-C6-C7-C8 62°; C6-C7-C8-C9 174°; C7-C8-C9-C10 177°; C8-C9-C10-C11 -97°; C1 on C2 axial; C7 on C6 equatorial | 0.24 |
| 4 | C5-C6-C7-C8 174°; C6-C7-C8-C9 -176°; C7-C8-C9-C10 62°; C8-C9-C10-C11 -103°; C1 on C2 axial; C7 on C6 equatorial | 0.37 |
| 5 | C5-C6-C7-C8 55°; C6-C7-C8-C9 55°; C7-C8-C9-C10 175°; C8-C9-C10-C11 97°; C1 on C2 equatorial; C7 on C6 axial | 0.39 |